## Vibrations of C[Si](C)(C)[C@@H]1C[C@H]1/C=C/Br, C8H15BrSi, calculated (isolated molecules, harmonic)

Vibrational wavenumbers, cm⁻¹: 29, 46, 58, 124, 131, 147, 161, 165, 172, 176, 206, 213, 258, 290, 330, 378, 507, 599, 673, 676, 700, 702, 754, 763, 768, 783, 843, 860, 862, 870, 893, 923, 960, 1014, 1054, 1077, 1116, 1142, 1229, 1231, 1279, 1288, 1290, 1296, 1318, 1417, 1459, 1460, 1460, 1471, 1472, 1478, 1499, 1666, 3026, 3027, 3027, 3107, 3109, 3110, 3111, 3111, 3113, 3122, 3133, 3142, 3163, 3225, 3230
Zero-point energy: 129.4 kcal/mol
Entropy at 298.15 K (vibrations below 60 cm^-1 counted as 60): 505.7 J/(mol K)
Rotational constants (GHz): 2.158, 0.229, 0.224